Calculated vibrations (isolated molecules, harmonic)

**CC(C)(C)[C@@H]1CCC[C@H](CS(C)(=O)=O)[C@@]1(C)OCCl, C14H27ClO3S**

Harmonic vibrations (cm^-1): 31, 50, 63, 70, 86, 112, 119, 157, 178, 187, 197, 210, 233, 244, 251, 260, 278, 293, 304, 323, 336, 340, 346, 360, 375, 379, 395, 413, 441, 455, 471, 488, 506, 521, 536, 566, 608, 678, 710, 729, 770, 801, 836, 841, 871, 897, 918, 941, 948, 955, 962, 974, 982, 999, 1003, 1008, 1027, 1043, 1056, 1089, 1101, 1113, 1137, 1148, 1161, 1173, 1183, 1210, 1229, 1234, 1256, 1269, 1281, 1288, 1305, 1317, 1331, 1350, 1356, 1358, 1358, 1374, 1387, 1390, 1393, 1401, 1405, 1409, 1430, 1436, 1455, 1460, 1465, 1484, 1489, 1492, 1495, 1497, 1499, 1506, 1514, 1514, 1523, 1530, 1532, 2996, 3014, 3027, 3030, 3033, 3037, 3038, 3042, 3057, 3064, 3066, 3083, 3098, 3100, 3102, 3105, 3110, 3115, 3121, 3126, 3133, 3135, 3145, 3148, 3170, 3178, 3193
Zero-point energy: 252.9 kcal/mol
Entropy at 298.15 K (vibrations below 60 cm^-1 counted as 60): 618.8 J/(mol K)
Rotational constants (GHz): 0.462, 0.226, 0.175

**CC(C)(C)[C@@H]1CCC[C@H](CS(C)(=O)=O)[C@]1(C)OCCl, C14H27ClO3S**

Harmonic vibrations (cm^-1): 36, 39, 50, 64, 68, 99, 134, 136, 174, 188, 194, 202, 221, 248, 256, 270, 277, 293, 306, 321, 324, 332, 350, 364, 378, 379, 402, 424, 435, 460, 480, 500, 514, 516, 554, 574, 652, 686, 708, 722, 762, 801, 831, 852, 882, 888, 916, 936, 944, 953, 960, 968, 975, 985, 1008, 1010, 1023, 1046, 1053, 1086, 1102, 1115, 1135, 1151, 1166, 1171, 1183, 1217, 1224, 1231, 1247, 1264, 1271, 1282, 1298, 1306, 1335, 1349, 1352, 1354, 1358, 1374, 1386, 1388, 1398, 1402, 1407, 1412, 1421, 1437, 1454, 1461, 1466, 1483, 1488, 1490, 1491, 1493, 1501, 1507, 1508, 1514, 1520, 1532, 1536, 2985, 3016, 3018, 3026, 3032, 3036, 3037, 3054, 3058, 3061, 3062, 3080, 3092, 3101, 3106, 3107, 3108, 3120, 3121, 3136, 3136, 3142, 3163, 3167, 3174, 3180, 3191
Zero-point energy: 252.9 kcal/mol
Entropy at 298.15 K (vibrations below 60 cm^-1 counted as 60): 623.5 J/(mol K)
Rotational constants (GHz): 0.425, 0.209, 0.175

**CP(C)[C@@H]1CCC=C[C@@H]1Cl, C8H14ClP**

Harmonic vibrations (cm^-1): 65, 89, 124, 147, 188, 206, 234, 242, 258, 274, 308, 356, 442, 460, 568, 637, 686, 707, 726, 753, 813, 827, 872, 876, 913, 928, 964, 978, 989, 1001, 1052, 1079, 1113, 1166, 1189, 1227, 1262, 1276, 1312, 1326, 1328, 1358, 1379, 1388, 1427, 1467, 1471, 1477, 1480, 1486, 1496, 1699, 2980, 3015, 3019, 3022, 3043, 3068, 3091, 3098, 3108, 3109, 3125, 3128, 3162, 3185
Zero-point energy: 127.6 kcal/mol
Entropy at 298.15 K (vibrations below 60 cm^-1 counted as 60): 439.8 J/(mol K)
Rotational constants (GHz): 1.315, 0.809, 0.590

**CC(C)[C@@H](C#N)NC(=O)c1ccccc1, C12H14N2O**

Harmonic vibrations (cm^-1): 32, 37, 60, 68, 93, 134, 166, 184, 225, 240, 271, 278, 316, 358, 388, 399, 410, 452, 466, 488, 612, 624, 628, 677, 702, 724, 800, 813, 864, 869, 937, 948, 955, 979, 990, 997, 1014, 1018, 1048, 1096, 1108, 1124, 1166, 1176, 1184, 1201, 1215, 1270, 1306, 1329, 1343, 1353, 1377, 1384, 1414, 1429, 1481, 1496, 1503, 1515, 1519, 1522, 1549, 1630, 1652, 1732, 2294, 3034, 3036, 3061, 3082, 3108, 3113, 3119, 3123, 3179, 3189, 3199, 3208, 3214, 3653
Zero-point energy: 150.0 kcal/mol
Entropy at 298.15 K (vibrations below 60 cm^-1 counted as 60): 510.2 J/(mol K)
Rotational constants (GHz): 1.308, 0.299, 0.273

**C[Si](C)(C)[C@@H]1CC[C@@H](N)C1, C8H19NSi**

Harmonic vibrations (cm^-1): 23, 52, 97, 137, 150, 157, 168, 171, 189, 201, 216, 264, 297, 317, 383, 405, 527, 633, 673, 687, 696, 699, 736, 761, 773, 817, 854, 858, 864, 873, 889, 924, 945, 971, 1003, 1038, 1058, 1084, 1123, 1180, 1221, 1236, 1272, 1285, 1286, 1293, 1301, 1319, 1340, 1353, 1383, 1398, 1458, 1460, 1461, 1471, 1471, 1477, 1483, 1493, 1509, 1656, 2991, 3024, 3025, 3025, 3027, 3038, 3042, 3050, 3081, 3085, 3106, 3107, 3108, 3108, 3109, 3109, 3110, 3498, 3584
Zero-point energy: 162.6 kcal/mol
Entropy at 298.15 K (vibrations below 60 cm^-1 counted as 60): 480.3 J/(mol K)
Rotational constants (GHz): 1.898, 0.669, 0.631

**C[Si](C)(C)[C@@H]1CC[C@H](N)C1, C8H19NSi**

Harmonic vibrations (cm^-1): 31, 50, 109, 126, 144, 157, 169, 191, 198, 209, 231, 276, 303, 329, 395, 401, 510, 626, 673, 676, 698, 701, 743, 761, 768, 840, 842, 858, 860, 877, 886, 926, 946, 974, 1019, 1028, 1047, 1096, 1122, 1182, 1216, 1248, 1268, 1285, 1287, 1294, 1301, 1311, 1348, 1354, 1382, 1394, 1454, 1457, 1461, 1468, 1471, 1476, 1484, 1492, 1502, 1655, 2996, 3010, 3023, 3024, 3028, 3032, 3039, 3050, 3085, 3087, 3103, 3105, 3106, 3107, 3108, 3109, 3117, 3493, 3580
Zero-point energy: 162.7 kcal/mol
Entropy at 298.15 K (vibrations below 60 cm^-1 counted as 60): 477.3 J/(mol K)
Rotational constants (GHz): 1.782, 0.726, 0.686